Computed reaction thermochemistry (gas phase, 298.15 K, ±4 kJ/mol)

reaction,type,reaction enthalpy (kJ/mol),ΔG (kJ/mol),log10 K
Nc1ccc(C2CCC(OC(F)(F)F)C2=O)cc1 + [H][H] -> Nc1ccc(C2CCC(OC(F)(F)F)C2O)cc1,hydrogenation of the C=O bond,-77.4,-40.9,7.2
Nc1ccc(C2CCC(OC(F)(F)F)C2=O)cc1 + ClCl -> Nc1ccc(C2CCC(OC(F)(F)F)C2=O)cc1Cl + Cl,chlorination of the aromatic ring,-126.5,-122.0,21.4
O=C(O)C1CCCC1=O + CN -> CN=C1CCCC1C(=O)O + O,imine formation with methylamine,-17.0,-13.2,2.3
O=C(O)C1CCCC1=O + O -> O=C(O)C1CCCC1(O)O,hydration of the carbonyl group,-25.1,21.3,-3.7
O=C(O)CC1CCC(c2ccco2)C1=O + CO -> COC1(O)C(CC(=O)O)CCC1c1ccco1,addition of methanol to the carbonyl group,-40.1,17.9,-3.1
O=C(O)CC1CCC(c2ccco2)C1=O + ClCl -> O=C(O)CC1CCC(c2cc(Cl)co2)C1=O + Cl,chlorination of the aromatic ring,-110.8,-108.5,19.0
O=C(O)CC1CCC(c2ccncc2)C1=O + ClCl -> O=C(O)CC1CCC(c2ccnc(Cl)c2)C1=O + Cl,chlorination of the aromatic ring,-129.5,-126.6,22.2
O=C(O)CC1CCC(c2ccncc2)C1=O + O[N+](=O)[O-] -> O=C(O)CC1CCC(c2ccnc([N+](=O)[O-])c2)C1=O + O,nitration of the aromatic ring with nitric acid,-116.9,-110.0,19.3
O=C1C(Br)CCC1c1ccccc1 + N -> NC1CCC(c2ccccc2)C1=O + Br,exchange of bromine for amino,12.0,12.9,-2.3
O=C1C(Br)CCC1c1ccccc1 + O[N+](=O)[O-] -> O=C1C(Br)CCC1c1cccc([N+](=O)[O-])c1 + O,nitration of the aromatic ring with nitric acid,-128.1,-120.9,21.2
O=C1C(C(F)F)CCC1C1CO1 + NO -> ON=C1C(C(F)F)CCC1C1CO1 + O,oxime formation,-44.4,-37.9,6.6
O=C1C(C(F)F)CCC1C1CO1 + O -> OC1(O)C(C(F)F)CCC1C1CO1,hydration of the carbonyl group,-33.9,17.1,-3.0